# Calculated bond lengths and angles (gas phase, atoms numbered as in the SMILES, hydrogens last)

## CCO[C@H]1CC[C@@H](Oc2cc(CO)cs2)[C@@H](C=O)C1

| bond | length (Å) |
| --- | --- |
| C1-C2 | 1.508 |
| C2-O3 | 1.421 |
| O3-C4 | 1.420 |
| C4-C5 | 1.521 |
| C5-C6 | 1.527 |
| C6-C7 | 1.516 |
| C7-O8 | 1.434 |
| O8-C9 | 1.350 |
| C9:C10 | 1.364 |
| C10:C11 | 1.432 |
| C11-C12 | 1.496 |
| C12-O13 | 1.422 |
| C11:C14 | 1.362 |
| C14:S15 | 1.722 |
| C7-C16 | 1.526 |
| C16-C17 | 1.519 |
| C17=O18 | 1.209 |
| C16-C19 | 1.533 |
| C19-C4 | 1.526 |
| S15:C9 | 1.728 |
| C1-H20 | 1.089 |
| C1-H21 | 1.088 |
| C1-H22 | 1.088 |
| C2-H23 | 1.093 |
| C2-H24 | 1.095 |
| C4-H25 | 1.096 |
| C5-H26 | 1.093 |
| C5-H27 | 1.089 |
| C6-H28 | 1.089 |
| C6-H29 | 1.090 |
| C7-H30 | 1.095 |
| C10-H31 | 1.078 |
| C12-H32 | 1.089 |
| C12-H33 | 1.093 |
| O13-H34 | 0.960 |
| C14-H35 | 1.077 |
| C16-H36 | 1.092 |
| C17-H37 | 1.101 |
| C19-H38 | 1.093 |
| C19-H39 | 1.089 |

| angle | value (degrees) |
| --- | --- |
| C1-C2-O3 | 107.8 |
| C2-O3-C4 | 114.2 |
| O3-C4-C5 | 106.2 |
| O3-C4-C19 | 111.2 |
| C5-C4-C19 | 110.4 |
| C4-C5-C6 | 110.9 |
| C5-C6-C7 | 110.3 |
| C6-C7-O8 | 106.8 |
| C6-C7-C16 | 112.5 |
| O8-C7-C16 | 110.7 |
| C7-O8-C9 | 116.3 |
| O8-C9-C10 | 131.6 |
| O8-C9-S15 | 116.0 |
| C10-C9-S15 | 112.4 |

## C[C@H](CS)OC(=O)Cc1ccc(C#N)cc1

| bond | length (Å) |
| --- | --- |
| C1-C2 | 1.511 |
| C2-C3 | 1.518 |
| C3-S4 | 1.813 |
| C2-O5 | 1.446 |
| O5-C6 | 1.338 |
| C6=O7 | 1.203 |
| C6-C8 | 1.517 |
| C8-C9 | 1.502 |
| C9:C10 | 1.394 |
| C10:C11 | 1.387 |
| C11:C12 | 1.396 |
| C12-C13 | 1.434 |
| C13#N14 | 1.158 |
| C12:C15 | 1.396 |
| C15:C16 | 1.387 |
| C16:C9 | 1.394 |
| C1-H17 | 1.090 |
| C1-H18 | 1.088 |
| C1-H19 | 1.088 |
| C2-H20 | 1.090 |
| C3-H21 | 1.089 |
| C3-H22 | 1.088 |
| S4-H23 | 1.338 |
| C8-H24 | 1.088 |
| C8-H25 | 1.092 |
| C10-H26 | 1.082 |
| C11-H27 | 1.080 |
| C15-H28 | 1.080 |
| C16-H29 | 1.082 |

| angle | value (degrees) |
| --- | --- |
| C1-C2-C3 | 114.8 |
| C1-C2-O5 | 109.8 |
| C3-C2-O5 | 105.4 |
| C2-C3-S4 | 115.1 |
| C2-O5-C6 | 117.1 |
| O5-C6-O7 | 124.8 |
| O5-C6-C8 | 111.3 |
| O7-C6-C8 | 123.9 |
| C6-C8-C9 | 114.4 |
| C8-C9-C10 | 120.2 |
| C8-C9-C16 | 120.8 |
| C10-C9-C16 | 119.0 |
| C9-C10-C11 | 120.8 |
| C10-C11-C12 | 119.6 |